Computed bonds broken and formed (isolated molecules, 298.15 K, bond dissociation enthalpies in kcal/mol, from a machine-learned potential, ±0.4 kcal/mol)

O=CCC(=O)[SiH3] + Br -> O=C([SiH3])CBr + C=O: ΔH 12.4 kcal/mol
  broken: C-C in O=CCC(=O)[SiH3] 75.3, Br-H in Br 87.2
  formed: C-Br in O=C([SiH3])CBr 62.0, C-H in C=O 88.1

C#CCC(=O)O + Cl -> C#CC(Cl)C(=O)O + [H][H]: ΔH 22.8 kcal/mol
  broken: C-H in C#CCC(=O)O 85.6, Cl-H in Cl 103.0
  formed: C-Cl in C#CC(Cl)C(=O)O 61.7, H-H in [H][H] 104.1